# Effects of one substituent, computed (isolated molecules, 298.15 K, ±1.8 kJ/mol)

## Bond dissociation enthalpy

substituent	molecule	product	bond dissociation enthalpy (kJ/mol)
chloro	CC(=O)OCCCl	[CH2]OC(C)=O + [CH2]Cl	366
propynyl	CC#CCCOC(C)=O	[CH2]C#CC + [CH2]OC(C)=O	326
2-thienyl	CC(=O)OCCc1cccs1	[CH2]OC(C)=O + [CH2]c1cccs1	313
amino	CC(=O)OCCN	[CH2]OC(C)=O + [CH2]N	346
nitro	CC(=O)OCC[N+](=O)[O-]	[CH2]OC(C)=O + [CH2][N+](=O)[O-]	374
4-chlorophenyl	CC(=O)OCCc1ccc(Cl)cc1	[CH2]OC(C)=O + [CH2]c1ccc(Cl)cc1	324
cyanomethyl	CC(=O)OCCCC#N	[CH2]OC(C)=O + [CH2]CC#N	380
methoxy	COCCOC(C)=O	[CH2]OC + [CH2]OC(C)=O	359
trimethylsilyl	CC(=O)OCC[Si](C)(C)C	[CH2]OC(C)=O + [CH2][Si](C)(C)C	366
dihydroxyboryl	CC(=O)OCCB(O)O	[CH2]OC(C)=O + [CH2]B(O)O	363
propargyl	C#CCCCOC(C)=O	C#CC[CH2] + [CH2]OC(C)=O	380
carbamoyl	CC(=O)OCCC(N)=O	[CH2]OC(C)=O + [CH2]C(N)=O	362

substituent	molecule	product	bond dissociation enthalpy (kJ/mol)
cyclobutyl	Clc1ccc(COCOCC2CCC2)cc1	[O]COCc1ccc(Cl)cc1 + [CH2]C1CCC1	353
silyl	[SiH3]COCOCc1ccc(Cl)cc1	[CH2][SiH3] + [O]COCc1ccc(Cl)cc1	329
phenyl	Clc1ccc(COCOCc2ccccc2)cc1	[O]COCc1ccc(Cl)cc1 + [CH2]c1ccccc1	310
fluoro	FCOCOCc1ccc(Cl)cc1	[CH2]F + [O]COCc1ccc(Cl)cc1	388
H	COCOCc1ccc(Cl)cc1	[CH3] + [O]COCc1ccc(Cl)cc1	348
trifluoromethoxy	FC(F)(F)OCOCOCc1ccc(Cl)cc1	[CH2]OC(F)(F)F + [O]COCc1ccc(Cl)cc1	372
ethynyl	C#CCOCOCc1ccc(Cl)cc1	C#C[CH2] + [O]COCc1ccc(Cl)cc1	299

## Oxidation of the sulfur atom with hydrogen peroxide with OO

substituent	molecule	product	reaction enthalpy (kJ/mol)
H	CSCB(O)O	CS(=O)CB(O)O + O	-240
4-nitrophenyl	O=[N+]([O-])c1ccc(CSCB(O)O)cc1	O=[N+]([O-])c1ccc(CS(=O)CB(O)O)cc1 + O	-233
phenoxy	OB(O)CSCOc1ccccc1	O=S(COc1ccccc1)CB(O)O + O	-224
2-oxopropyl	CC(=O)CCSCB(O)O	CC(=O)CCS(=O)CB(O)O + O	-227
methylsulfinyl	CS(=O)CSCB(O)O	CS(=O)CS(=O)CB(O)O + O	-200
hydroxy	OCSCB(O)O	O=S(CO)CB(O)O + O	-232